**Enthalpies of isomers, computed (isolated molecules, 298.15 K, machine-learned potential, ±1.1 kJ/mol)**

C13H15BrN4O4

isomer: ΔH relative to the lowest isomer listed (kJ/mol)
- C#CCCO[C@@](C#CBr)(/C=N/OC(C)(C)C)Oc1nnno1: 1
- C#CCCO[C@@](C#CBr)(/C=N\OC(C)(C)C)Oc1nnno1: 0

C7H11BrO

- CCCC(=O)/C=C/CBr: 0
- CCCC(=O)/C=C\CBr: 6